**Calculated bond strengths (gas phase, 298.15 K, from a machine-learned potential, ±0.5 kcal/mol)**

C#CCC=CSC(F)C=C:

{"bond": "C-C", "radicals_formed": "[C]#C + [CH2]C=CSC(F)C=C", "bond_dissociation_enthalpy_kcal_per_mol": 107.8}
{"bond": "C-C", "radicals_formed": "C#C[CH2] + [CH]=CSC(F)C=C", "bond_dissociation_enthalpy_kcal_per_mol": 90.1}
{"bond": "C-S", "radicals_formed": "[CH]=CCC#C + C=CC(F)[S]", "bond_dissociation_enthalpy_kcal_per_mol": 87.1}
{"bond": "C-S", "radicals_formed": "C#CCC=C[S] + C=C[CH]F", "bond_dissociation_enthalpy_kcal_per_mol": 52.5}
{"bond": "C-F", "radicals_formed": "C#CCC=CS[CH]C=C + fluorine atom ([F])", "bond_dissociation_enthalpy_kcal_per_mol": 95.4}
{"bond": "C-C", "radicals_formed": "C#CCC=CS[CH]F + vinyl radical ([CH]=C)", "bond_dissociation_enthalpy_kcal_per_mol": 98.2}
{"bond": "C-H", "radicals_formed": "[C]#CCC=CSC(F)C=C + hydrogen atom ([H])", "bond_dissociation_enthalpy_kcal_per_mol": 133.4}
{"bond": "C-H", "radicals_formed": "C#C[CH]C=CSC(F)C=C + hydrogen atom ([H])", "bond_dissociation_enthalpy_kcal_per_mol": 76.8}
{"bond": "C-H", "radicals_formed": "C#CC[C]=CSC(F)C=C + hydrogen atom ([H])", "bond_dissociation_enthalpy_kcal_per_mol": 109.9}
{"bond": "C-H", "radicals_formed": "C#CCC=[C]SC(F)C=C + hydrogen atom ([H])", "bond_dissociation_enthalpy_kcal_per_mol": 105.5}
{"bond": "C-H", "radicals_formed": "C#CCC=CS[C](F)C=C + hydrogen atom ([H])", "bond_dissociation_enthalpy_kcal_per_mol": 83.9}
{"bond": "C-H", "radicals_formed": "C#CCC=CSC(F)[C]=C + hydrogen atom ([H])", "bond_dissociation_enthalpy_kcal_per_mol": 110.7}
{"bond": "C-H", "radicals_formed": "[CH]=CC(F)SC=CCC#C + hydrogen atom ([H])", "bond_dissociation_enthalpy_kcal_per_mol": 112.1}

C=CC(Br)SC=CB(O)O:

{"bond": "C-C", "radicals_formed": "vinyl radical ([CH]=C) + OB(O)C=CS[CH]Br", "bond_dissociation_enthalpy_kcal_per_mol": 93.9}
{"bond": "C-Br", "radicals_formed": "C=C[CH]SC=CB(O)O + bromine atom ([Br])", "bond_dissociation_enthalpy_kcal_per_mol": 50.4}
{"bond": "C-S", "radicals_formed": "C=C[CH]Br + OB(O)C=C[S]", "bond_dissociation_enthalpy_kcal_per_mol": 50.7}
{"bond": "C-S", "radicals_formed": "C=CC([S])Br + [CH]=CB(O)O", "bond_dissociation_enthalpy_kcal_per_mol": 85.3}
{"bond": "C-B", "radicals_formed": "[CH]=CSC(Br)C=C + O[B]O", "bond_dissociation_enthalpy_kcal_per_mol": 117.9}
{"bond": "B-O", "radicals_formed": "C=CC(Br)SC=C[B]O + hydroxyl radical ([OH])", "bond_dissociation_enthalpy_kcal_per_mol": 148.0}
{"bond": "C-H", "radicals_formed": "[CH]=CC(Br)SC=CB(O)O + hydrogen atom ([H])", "bond_dissociation_enthalpy_kcal_per_mol": 112.5}
{"bond": "C-H", "radicals_formed": "C=[C]C(Br)SC=CB(O)O + hydrogen atom ([H])", "bond_dissociation_enthalpy_kcal_per_mol": 107.5}
{"bond": "C-H", "radicals_formed": "C=C[C](Br)SC=CB(O)O + hydrogen atom ([H])", "bond_dissociation_enthalpy_kcal_per_mol": 81.7}
{"bond": "C-H", "radicals_formed": "C=CC(Br)S[C]=CB(O)O + hydrogen atom ([H])", "bond_dissociation_enthalpy_kcal_per_mol": 101.9}
{"bond": "C-H", "radicals_formed": "C=CC(Br)SC=[C]B(O)O + hydrogen atom ([H])", "bond_dissociation_enthalpy_kcal_per_mol": 102.7}
{"bond": "O-H", "radicals_formed": "C=CC(Br)SC=CB([O])O + hydrogen atom ([H])", "bond_dissociation_enthalpy_kcal_per_mol": 109.5}

C=CC(Br)SC=CCc1ccccc1:

{"bond": "C-C", "radicals_formed": "vinyl radical ([CH]=C) + Br[CH]SC=CCc1ccccc1", "bond_dissociation_enthalpy_kcal_per_mol": 93.4}
{"bond": "C-Br", "radicals_formed": "C=C[CH]SC=CCc1ccccc1 + bromine atom ([Br])", "bond_dissociation_enthalpy_kcal_per_mol": 51.2}
{"bond": "C-S", "radicals_formed": "C=C[CH]Br + [S]C=CCc1ccccc1", "bond_dissociation_enthalpy_kcal_per_mol": 50.7}
{"bond": "C-S", "radicals_formed": "C=CC([S])Br + [CH]=CCc1ccccc1", "bond_dissociation_enthalpy_kcal_per_mol": 87.0}
{"bond": "C-C", "radicals_formed": "[CH]=CSC(Br)C=C + benzyl radical ([CH2]c1ccccc1)", "bond_dissociation_enthalpy_kcal_per_mol": 89.9}
{"bond": "C-C", "radicals_formed": "[CH2]C=CSC(Br)C=C + phenyl radical ([c]1ccccc1)", "bond_dissociation_enthalpy_kcal_per_mol": 85.9}
{"bond": "C-H", "radicals_formed": "[CH]=CC(Br)SC=CCc1ccccc1 + hydrogen atom ([H])", "bond_dissociation_enthalpy_kcal_per_mol": 111.7}
{"bond": "C-H", "radicals_formed": "C=[C]C(Br)SC=CCc1ccccc1 + hydrogen atom ([H])", "bond_dissociation_enthalpy_kcal_per_mol": 107.2}
{"bond": "C-H", "radicals_formed": "C=C[C](Br)SC=CCc1ccccc1 + hydrogen atom ([H])", "bond_dissociation_enthalpy_kcal_per_mol": 81.8}
{"bond": "C-H", "radicals_formed": "C=CC(Br)S[C]=CCc1ccccc1 + hydrogen atom ([H])", "bond_dissociation_enthalpy_kcal_per_mol": 103.8}
{"bond": "C-H", "radicals_formed": "C=CC(Br)SC=[C]Cc1ccccc1 + hydrogen atom ([H])", "bond_dissociation_enthalpy_kcal_per_mol": 106.5}
{"bond": "C-H", "radicals_formed": "C=CC(Br)SC=C[CH]c1ccccc1 + hydrogen atom ([H])", "bond_dissociation_enthalpy_kcal_per_mol": 79.5}
{"bond": "C-H", "radicals_formed": "C=CC(Br)SC=CCc1[c]cccc1 + hydrogen atom ([H])", "bond_dissociation_enthalpy_kcal_per_mol": 112.7}
{"bond": "C-H", "radicals_formed": "C=CC(Br)SC=CCc1c[c]ccc1 + hydrogen atom ([H])", "bond_dissociation_enthalpy_kcal_per_mol": 112.5}
{"bond": "C-H", "radicals_formed": "C=CC(Br)SC=CCc1cc[c]cc1 + hydrogen atom ([H])", "bond_dissociation_enthalpy_kcal_per_mol": 112.9}

C=CC(C#CC)SC=COC(F)(F)F:

{"bond": "C-C", "radicals_formed": "vinyl radical ([CH]=C) + CC#C[CH]SC=COC(F)(F)F", "bond_dissociation_enthalpy_kcal_per_mol": 83.6}
{"bond": "C-C", "radicals_formed": "C=C[CH]SC=COC(F)(F)F + [C]#CC", "bond_dissociation_enthalpy_kcal_per_mol": 106.4}
{"bond": "C-C", "radicals_formed": "[C]#CC(C=C)SC=COC(F)(F)F + methyl radical ([CH3])", "bond_dissociation_enthalpy_kcal_per_mol": 126.1}
{"bond": "C-S", "radicals_formed": "C=C[CH]C#CC + FC(F)(F)OC=C[S]", "bond_dissociation_enthalpy_kcal_per_mol": 43.5}
{"bond": "C-S", "radicals_formed": "C=CC([S])C#CC + [CH]=COC(F)(F)F", "bond_dissociation_enthalpy_kcal_per_mol": 90.7}
{"bond": "C-O", "radicals_formed": "[CH]=CSC(C#CC)C=C + [O]C(F)(F)F", "bond_dissociation_enthalpy_kcal_per_mol": 109.2}
{"bond": "C-O", "radicals_formed": "C=CC(C#CC)SC=C[O] + F[C](F)F", "bond_dissociation_enthalpy_kcal_per_mol": 71.0}
{"bond": "C-F", "radicals_formed": "C=CC(C#CC)SC=CO[C](F)F + fluorine atom ([F])", "bond_dissociation_enthalpy_kcal_per_mol": 127.9}
{"bond": "C-H", "radicals_formed": "[CH]=CC(C#CC)SC=COC(F)(F)F + hydrogen atom ([H])", "bond_dissociation_enthalpy_kcal_per_mol": 112.3}
{"bond": "C-H", "radicals_formed": "C=[C]C(C#CC)SC=COC(F)(F)F + hydrogen atom ([H])", "bond_dissociation_enthalpy_kcal_per_mol": 110.5}
{"bond": "C-H", "radicals_formed": "C=C[C](C#CC)SC=COC(F)(F)F + hydrogen atom ([H])", "bond_dissociation_enthalpy_kcal_per_mol": 76.1}
{"bond": "C-H", "radicals_formed": "[CH2]C#CC(C=C)SC=COC(F)(F)F + hydrogen atom ([H])", "bond_dissociation_enthalpy_kcal_per_mol": 91.0}
{"bond": "C-H", "radicals_formed": "C=CC(C#CC)S[C]=COC(F)(F)F + hydrogen atom ([H])", "bond_dissociation_enthalpy_kcal_per_mol": 104.8}
{"bond": "C-H", "radicals_formed": "C=CC(C#CC)SC=[C]OC(F)(F)F + hydrogen atom ([H])", "bond_dissociation_enthalpy_kcal_per_mol": 111.9}

C=CC(C#CC)SC=C[Si](C)(C)C:

{"bond": "C-C", "radicals_formed": "vinyl radical ([CH]=C) + CC#C[CH]SC=C[Si](C)(C)C", "bond_dissociation_enthalpy_kcal_per_mol": 83.0}
{"bond": "C-C", "radicals_formed": "C=C[CH]SC=C[Si](C)(C)C + [C]#CC", "bond_dissociation_enthalpy_kcal_per_mol": 104.4}
{"bond": "C-C", "radicals_formed": "[C]#CC(C=C)SC=C[Si](C)(C)C + methyl radical ([CH3])", "bond_dissociation_enthalpy_kcal_per_mol": 125.2}
{"bond": "C-S", "radicals_formed": "C=C[CH]C#CC + C[Si](C)(C)C=C[S]", "bond_dissociation_enthalpy_kcal_per_mol": 46.7}
{"bond": "C-S", "radicals_formed": "C=CC([S])C#CC + [CH]=C[Si](C)(C)C", "bond_dissociation_enthalpy_kcal_per_mol": 86.2}
{"bond": "C-Si", "radicals_formed": "[CH]=CSC(C#CC)C=C + C[Si](C)C", "bond_dissociation_enthalpy_kcal_per_mol": 103.8}
{"bond": "C-Si", "radicals_formed": "C=CC(C#CC)SC=C[Si](C)C + methyl radical ([CH3])", "bond_dissociation_enthalpy_kcal_per_mol": 92.3}
{"bond": "C-H", "radicals_formed": "[CH]=CC(C#CC)SC=C[Si](C)(C)C + hydrogen atom ([H])", "bond_dissociation_enthalpy_kcal_per_mol": 112.4}
{"bond": "C-H", "radicals_formed": "C=[C]C(C#CC)SC=C[Si](C)(C)C + hydrogen atom ([H])", "bond_dissociation_enthalpy_kcal_per_mol": 110.3}
{"bond": "C-H", "radicals_formed": "C=C[C](C#CC)SC=C[Si](C)(C)C + hydrogen atom ([H])", "bond_dissociation_enthalpy_kcal_per_mol": 73.8}
{"bond": "C-H", "radicals_formed": "[CH2]C#CC(C=C)SC=C[Si](C)(C)C + hydrogen atom ([H])", "bond_dissociation_enthalpy_kcal_per_mol": 90.8}
{"bond": "C-H", "radicals_formed": "C=CC(C#CC)S[C]=C[Si](C)(C)C + hydrogen atom ([H])", "bond_dissociation_enthalpy_kcal_per_mol": 101.2}
{"bond": "C-H", "radicals_formed": "C=CC(C#CC)SC=[C][Si](C)(C)C + hydrogen atom ([H])", "bond_dissociation_enthalpy_kcal_per_mol": 103.1}
{"bond": "C-H", "radicals_formed": "[CH2][Si](C)(C)C=CSC(C#CC)C=C + hydrogen atom ([H])", "bond_dissociation_enthalpy_kcal_per_mol": 101.5}

C=CC(C=C)SC=C[Si](C)(C)C:

{"bond": "C-C", "radicals_formed": "vinyl radical ([CH]=C) + C=C[CH]SC=C[Si](C)(C)C", "bond_dissociation_enthalpy_kcal_per_mol": 81.5}
{"bond": "C-S", "radicals_formed": "C=C[CH]C=C + C[Si](C)(C)C=C[S]", "bond_dissociation_enthalpy_kcal_per_mol": 44.5}
{"bond": "C-S", "radicals_formed": "C=CC([S])C=C + [CH]=C[Si](C)(C)C", "bond_dissociation_enthalpy_kcal_per_mol": 84.4}
{"bond": "C-Si", "radicals_formed": "[CH]=CSC(C=C)C=C + C[Si](C)C", "bond_dissociation_enthalpy_kcal_per_mol": 103.5}
{"bond": "C-Si", "radicals_formed": "C=CC(C=C)SC=C[Si](C)C + methyl radical ([CH3])", "bond_dissociation_enthalpy_kcal_per_mol": 91.0}
{"bond": "C-H", "radicals_formed": "[CH]=CC(C=C)SC=C[Si](C)(C)C + hydrogen atom ([H])", "bond_dissociation_enthalpy_kcal_per_mol": 111.8}
{"bond": "C-H", "radicals_formed": "C=[C]C(C=C)SC=C[Si](C)(C)C + hydrogen atom ([H])", "bond_dissociation_enthalpy_kcal_per_mol": 107.6}
{"bond": "C-H", "radicals_formed": "C=C[C](C=C)SC=C[Si](C)(C)C + hydrogen atom ([H])", "bond_dissociation_enthalpy_kcal_per_mol": 75.2}
{"bond": "C-H", "radicals_formed": "C=CC(C=C)S[C]=C[Si](C)(C)C + hydrogen atom ([H])", "bond_dissociation_enthalpy_kcal_per_mol": 101.0}
{"bond": "C-H", "radicals_formed": "C=CC(C=C)SC=[C][Si](C)(C)C + hydrogen atom ([H])", "bond_dissociation_enthalpy_kcal_per_mol": 102.8}
{"bond": "C-H", "radicals_formed": "[CH2][Si](C)(C)C=CSC(C=C)C=C + hydrogen atom ([H])", "bond_dissociation_enthalpy_kcal_per_mol": 101.3}

C=CC(C=O)SC=CC(C)(C)C:

{"bond": "C-C", "radicals_formed": "vinyl radical ([CH]=C) + CC(C)(C)C=CS[CH]C=O", "bond_dissociation_enthalpy_kcal_per_mol": 82.6}
{"bond": "C-C", "radicals_formed": "C=C[CH]SC=CC(C)(C)C + formyl radical ([CH]=O)", "bond_dissociation_enthalpy_kcal_per_mol": 64.6}
{"bond": "C-S", "radicals_formed": "C=C[CH]C=O + CC(C)(C)C=C[S]", "bond_dissociation_enthalpy_kcal_per_mol": 46.5}
{"bond": "C-S", "radicals_formed": "C=CC([S])C=O + [CH]=CC(C)(C)C", "bond_dissociation_enthalpy_kcal_per_mol": 87.0}
{"bond": "C-C", "radicals_formed": "[CH]=CSC(C=C)C=O + tert-butyl radical (C[C](C)C)", "bond_dissociation_enthalpy_kcal_per_mol": 98.9}
{"bond": "C-C", "radicals_formed": "C=CC(C=O)SC=C[C](C)C + methyl radical ([CH3])", "bond_dissociation_enthalpy_kcal_per_mol": 71.3}
{"bond": "C-H", "radicals_formed": "[CH]=CC(C=O)SC=CC(C)(C)C + hydrogen atom ([H])", "bond_dissociation_enthalpy_kcal_per_mol": 111.2}
{"bond": "C-H", "radicals_formed": "C=[C]C(C=O)SC=CC(C)(C)C + hydrogen atom ([H])", "bond_dissociation_enthalpy_kcal_per_mol": 108.4}
{"bond": "C-H", "radicals_formed": "C=C[C](C=O)SC=CC(C)(C)C + hydrogen atom ([H])", "bond_dissociation_enthalpy_kcal_per_mol": 75.9}
{"bond": "C-H", "radicals_formed": "C=CC([C]=O)SC=CC(C)(C)C + hydrogen atom ([H])", "bond_dissociation_enthalpy_kcal_per_mol": 90.3}
{"bond": "C-H", "radicals_formed": "C=CC(C=O)S[C]=CC(C)(C)C + hydrogen atom ([H])", "bond_dissociation_enthalpy_kcal_per_mol": 103.1}
{"bond": "C-H", "radicals_formed": "C=CC(C=O)SC=[C]C(C)(C)C + hydrogen atom ([H])", "bond_dissociation_enthalpy_kcal_per_mol": 108.2}
{"bond": "C-H", "radicals_formed": "[CH2]C(C)(C)C=CSC(C=C)C=O + hydrogen atom ([H])", "bond_dissociation_enthalpy_kcal_per_mol": 102.4}

C=CC(C=O)SC=CC(C)=O:

{"bond": "C-C", "radicals_formed": "vinyl radical ([CH]=C) + CC(=O)C=CS[CH]C=O", "bond_dissociation_enthalpy_kcal_per_mol": 84.8}
{"bond": "C-C", "radicals_formed": "C=C[CH]SC=CC(C)=O + formyl radical ([CH]=O)", "bond_dissociation_enthalpy_kcal_per_mol": 65.4}
{"bond": "C-S", "radicals_formed": "C=C[CH]C=O + CC(=O)C=C[S]", "bond_dissociation_enthalpy_kcal_per_mol": 46.2}
{"bond": "C-S", "radicals_formed": "C=CC([S])C=O + [CH]=CC(C)=O", "bond_dissociation_enthalpy_kcal_per_mol": 88.6}
{"bond": "C-C", "radicals_formed": "[CH]=CSC(C=C)C=O + acetyl radical (C[C]=O)", "bond_dissociation_enthalpy_kcal_per_mol": 98.2}
{"bond": "C-C", "radicals_formed": "C=CC(C=O)SC=C[C]=O + methyl radical ([CH3])", "bond_dissociation_enthalpy_kcal_per_mol": 85.7}
{"bond": "C-H", "radicals_formed": "[CH]=CC(C=O)SC=CC(C)=O + hydrogen atom ([H])", "bond_dissociation_enthalpy_kcal_per_mol": 111.4}
{"bond": "C-H", "radicals_formed": "C=[C]C(C=O)SC=CC(C)=O + hydrogen atom ([H])", "bond_dissociation_enthalpy_kcal_per_mol": 109.0}
{"bond": "C-H", "radicals_formed": "C=C[C](C=O)SC=CC(C)=O + hydrogen atom ([H])", "bond_dissociation_enthalpy_kcal_per_mol": 77.9}
{"bond": "C-H", "radicals_formed": "C=CC([C]=O)SC=CC(C)=O + hydrogen atom ([H])", "bond_dissociation_enthalpy_kcal_per_mol": 90.5}
{"bond": "C-H", "radicals_formed": "C=CC(C=O)S[C]=CC(C)=O + hydrogen atom ([H])", "bond_dissociation_enthalpy_kcal_per_mol": 104.9}
{"bond": "C-H", "radicals_formed": "C=CC(C=O)SC=[C]C(C)=O + hydrogen atom ([H])", "bond_dissociation_enthalpy_kcal_per_mol": 111.3}
{"bond": "C-H", "radicals_formed": "[CH2]C(=O)C=CSC(C=C)C=O + hydrogen atom ([H])", "bond_dissociation_enthalpy_kcal_per_mol": 97.7}